Calculated positions (Å), relaxed molecules. Atoms in no particular order

26
C11H14S
S -0.635 -2.517 -0.340
C 0.816 -3.005 0.605
C -2.307 1.195 -0.045
H -4.208 0.830 0.788
H 3.682 2.090 -0.714
H -0.969 -0.791 1.276
H 2.514 0.983 -2.595
C 2.789 1.510 -0.532
C 0.985 0.138 -1.357
C 0.474 0.005 -0.064
C 2.292 1.377 0.758
C 2.130 0.886 -1.589
H 2.798 1.854 1.586
C -2.012 -0.200 -0.504
H -1.831 -0.208 -1.582
H 0.489 -0.365 -2.177
C -0.781 -0.787 0.200
H 1.683 -2.416 0.316
C 1.140 0.629 0.988
H -2.872 -0.843 -0.311
C -3.427 1.551 0.581
H 0.753 0.529 1.994
H 1.001 -4.053 0.379
H -1.542 1.939 -0.234
H 0.635 -2.900 1.673
H -3.594 2.570 0.898

Bonds of each atom but hydrogen, with their lengths:
S1: C2 1.799, C17 1.818
C2: S1 1.799, H18 1.087, H23 1.088, H25 1.088
C3: C14 1.498, C21 1.332, H24 1.084
C8: H5 1.080, C11 1.389, C12 1.393
C9: C10 1.397, C12 1.387, H16 1.082
C10: C9 1.397, C17 1.507, C19 1.393
C11: C8 1.389, H13 1.081, C19 1.393
C12: H7 1.081, C8 1.393, C9 1.387
C14: C3 1.498, H15 1.093, C17 1.535, H20 1.091
C17: S1 1.818, H6 1.092, C10 1.507, C14 1.535
C19: C10 1.393, C11 1.393, H22 1.082
C21: C3 1.332, H4 1.083, H26 1.080

Double bond: C3=C21
Aromatic bonds: C8:C11, C8:C12, C9:C10, C9:C12, C10:C19, C11:C19

SMILES: C=CC[C@@H](SC)c1ccccc1

Atoms in the order of the SMILES: C21, C3, C14, C17, S1, C2, C10, C19, C11, C8, C12, C9


23
C7H13O2P
P 1.083 -0.291 -1.346
C -0.492 1.750 0.633
O -1.558 -0.220 -1.322
H 0.145 -0.088 1.562
C -0.810 2.479 1.858
H -1.168 2.049 -0.168
C -0.627 0.242 0.859
H 0.047 -1.337 -3.261
H -2.109 0.532 2.087
H 3.154 -1.343 -0.680
H -2.368 -0.252 -0.801
C 2.204 -1.164 -0.179
H 0.617 -2.574 -2.123
C -1.109 3.005 2.901
H -0.578 -1.621 -0.154
O -1.914 -0.079 1.370
C -0.510 -0.560 -0.428
H -1.357 3.500 3.807
H 1.770 -1.724 -3.174
C 0.856 -1.618 -2.591
H 1.796 -2.123 0.146
H 2.405 -0.546 0.696
H 0.522 1.984 0.308

Bonds of each atom but hydrogen, with their lengths:
P1: C12 1.839, C17 1.858, C20 1.834
C2: C5 1.461, H6 1.090, C7 1.531, H23 1.090
O3: H11 0.964, C17 1.419
C5: C2 1.461, C14 1.206
C7: C2 1.531, H4 1.095, O16 1.421, C17 1.521
C12: P1 1.839, H10 1.089, H21 1.092, H22 1.090
C14: C5 1.206, H18 1.062
O16: C7 1.421, H9 0.962
C17: P1 1.858, O3 1.419, C7 1.521, H15 1.098
C20: P1 1.834, H8 1.087, H13 1.091, H19 1.089

Triple bond: C5#C14

SMILES: C#CC[C@@H](O)[C@@H](O)P(C)C

Atoms in the order of the SMILES: C14, C5, C2, C7, O16, C17, O3, P1, C12, C20


25
C9H15N
H 0.249 -1.145 2.212
C 0.111 -0.223 1.644
H 2.050 -0.973 -1.919
C -1.073 -0.991 -2.508
N 0.820 0.935 -0.387
H -2.079 -0.781 1.413
H 0.782 -1.180 -0.150
H 0.813 1.794 -2.198
H 0.405 -1.925 -3.648
C -1.341 0.873 2.788
C 0.186 0.995 2.591
H -1.862 -1.628 -2.880
H -1.342 -0.231 -1.787
H 2.044 -0.309 0.732
C 0.982 0.871 -1.645
H 0.825 0.918 3.468
H 1.908 0.018 -3.351
C 1.362 -0.330 -2.472
H -1.559 0.726 0.622
H -1.583 0.249 3.647
H -1.920 1.792 2.843
H 0.440 1.890 2.027
C 0.182 -1.147 -2.928
C -1.397 0.066 1.473
C 0.997 -0.268 0.415

Bonds of each atom but hydrogen, with their lengths:
C2: H1 1.092, C11 1.545, C24 1.545, C25 1.516
C4: H12 1.080, H13 1.082, C23 1.333
N5: C15 1.270, C25 1.457
C10: C11 1.544, H20 1.089, H21 1.088, C24 1.544
C11: C2 1.545, C10 1.544, H16 1.088, H22 1.088
C15: N5 1.270, H8 1.089, C18 1.507
C18: H3 1.092, C15 1.507, H17 1.092, C23 1.506
C23: C4 1.333, H9 1.083, C18 1.506
C24: C2 1.545, H6 1.089, C10 1.544, H19 1.089
C25: C2 1.516, N5 1.457, H7 1.094, H14 1.095

Double bonds: C4=C23, N5=C15

SMILES: C=CC/C=N\CC1CCC1

Atoms in the order of the SMILES: C4, C23, C18, C15, N5, C25, C2, C24, C10, C11


13
C3H4N2O4
H -0.506 1.306 -0.673
H -0.849 -0.296 -1.285
H 0.649 -1.005 2.285
O 1.979 0.030 -2.024
C 0.630 -0.269 0.283
O -2.030 0.107 0.926
N 0.883 0.567 -2.035
H 1.681 -0.487 0.150
O -1.635 -0.640 2.929
O 0.449 1.269 -2.930
C 0.103 -0.572 1.465
C -0.062 0.339 -0.885
N -1.293 -0.350 1.793

Bonds of each atom but hydrogen, with their lengths:
O4: N7 1.221
C5: H8 1.082, C11 1.329, C12 1.488
O6: N13 1.226
N7: O4 1.221, O10 1.217, C12 1.506
O9: N13 1.221
O10: N7 1.217
C11: H3 1.076, C5 1.329, N13 1.451
C12: H1 1.085, H2 1.087, C5 1.488, N7 1.506
N13: O6 1.226, O9 1.221, C11 1.451

Double bonds: C5=C11, N7=O10, O9=N13

SMILES: O=[N+]([O-])/C=C\C[N+](=O)[O-]

Atoms in the order of the SMILES: O9, N13, O6, C11, C5, C12, N7, O10, O4


19
C6H7F3O2S
F 1.318 -1.871 2.696
C 0.708 1.303 -1.841
C -0.131 -0.870 0.625
H 0.789 2.329 -2.193
H 1.439 1.110 -1.061
H -1.770 -2.410 -0.837
H 0.433 1.038 1.373
O -1.026 2.063 -0.064
H -2.298 -1.085 -2.035
F 0.832 -0.067 3.769
C 1.301 -0.538 2.609
H 0.812 0.603 -2.666
C -0.938 -0.504 -0.537
C -1.711 -1.387 -1.181
H -0.057 -1.936 0.802
F 2.575 -0.130 2.510
C 0.494 -0.036 1.459
O -1.852 1.230 -2.253
S -0.919 1.157 -1.171

Bonds of each atom but hydrogen, with their lengths:
F1: C11 1.336
C2: H4 1.088, H5 1.086, H12 1.087, S19 1.766
C3: C13 1.461, H15 1.083, C17 1.335
O8: S19 1.434
F10: C11 1.337
C11: F1 1.336, F10 1.337, F16 1.341, C17 1.492
C13: C3 1.461, C14 1.339, S19 1.778
C14: H6 1.081, H9 1.079, C13 1.339
F16: C11 1.341
C17: C3 1.335, H7 1.079, C11 1.492
O18: S19 1.431
S19: C2 1.766, O8 1.434, C13 1.778, O18 1.431

Double bonds: C3=C17, O8=S19, C13=C14, O18=S19

SMILES: C=C(/C=C/C(F)(F)F)S(C)(=O)=O

Atoms in the order of the SMILES: C14, C13, C3, C17, C11, F16, F1, F10, S19, C2, O18, O8


17
C5H10ClN
H 0.980 2.018 -0.475
C -0.540 0.518 0.015
C 0.608 -0.949 -1.448
H -1.351 1.899 1.551
C -0.077 1.919 -0.275
H -0.311 -1.364 -1.889
H 0.925 -0.100 -2.050
H -0.064 -1.311 1.799
H 1.382 -1.714 -1.490
H 0.810 -2.415 0.731
H -1.562 0.264 -0.274
Cl 0.824 1.391 2.328
C 0.037 -1.650 0.770
N 0.422 -0.530 -0.071
C -0.436 1.524 1.124
H -0.915 -2.101 0.452
H -0.730 2.601 -0.798

Bonds of each atom but hydrogen, with their lengths:
C2: C5 1.504, H11 1.092, N14 1.425, C15 1.501
C3: H6 1.101, H7 1.088, H9 1.089, N14 1.451
C5: H1 1.080, C2 1.504, C15 1.497, H17 1.079
Cl12: C15 1.748
C13: H8 1.088, H10 1.088, N14 1.453, H16 1.100
N14: C2 1.425, C3 1.451, C13 1.453
C15: C2 1.501, H4 1.077, C5 1.497, Cl12 1.748

SMILES: CN(C)[C@@H]1C[C@@H]1Cl

Atoms in the order of the SMILES: C13, N14, C3, C2, C5, C15, Cl12


21
C7H10O3S
C 2.481 0.332 -1.684
H 2.639 -0.277 -2.580
C -1.889 -0.536 -0.473
H -0.780 -1.455 -2.208
O 2.605 -0.453 -0.516
S -2.231 0.403 2.175
H 1.989 -2.148 0.358
C -1.394 -0.238 0.753
C 0.277 -1.110 -0.346
H -2.900 -0.369 -0.797
C 1.694 -1.532 -0.490
H -1.438 2.490 1.375
H 3.247 1.099 -1.631
C -0.786 -1.101 -1.192
H -0.219 1.660 2.406
H -1.633 2.459 3.155
O -0.087 -0.584 0.866
H 1.499 0.804 -1.750
O -3.581 0.765 1.695
H 1.776 -2.129 -1.404
C -1.271 1.918 2.285

Bonds of each atom but hydrogen, with their lengths:
C1: H2 1.095, O5 1.413, H13 1.085, H18 1.092
C3: C8 1.355, H10 1.075, C14 1.433
O5: C1 1.413, C11 1.412
S6: C8 1.770, O19 1.478, C21 1.797
C8: C3 1.355, S6 1.770, O17 1.357
C9: C11 1.485, C14 1.359, O17 1.370
C11: O5 1.412, H7 1.089, C9 1.485, H20 1.095
C14: C3 1.433, H4 1.076, C9 1.359
O17: C8 1.357, C9 1.370
O19: S6 1.478
C21: S6 1.797, H12 1.088, H15 1.090, H16 1.087

Double bond: S6=O19
Aromatic bonds: C3:C8, C3:C14, C8:O17, C9:C14, C9:O17

SMILES: COCc1ccc([S@@](C)=O)o1

Atoms in the order of the SMILES: C1, O5, C11, C9, C14, C3, C8, S6, C21, O19, O17


26
C13H11ClO
H -2.586 0.411 1.000
C -2.643 -0.543 1.510
C -0.406 -1.289 0.666
C 1.604 -2.311 -0.215
C 1.974 -1.109 -0.796
C 2.427 3.037 -2.341
H -4.776 -0.666 1.694
C 0.423 -2.403 0.514
H -3.877 -1.791 2.732
C 1.295 3.412 -1.699
C -0.020 -0.078 0.084
H 0.767 4.345 -1.615
O 0.747 2.360 -1.037
H -1.763 -2.376 1.959
H 2.238 -3.179 -0.325
C -3.879 -0.799 2.292
H 2.895 -1.043 -1.358
H 0.136 -3.343 0.966
H 3.059 3.666 -2.941
Cl -4.032 0.373 3.648
H 3.388 1.006 -2.402
C 1.160 0.020 -0.649
H -0.631 0.804 0.204
C 2.597 1.647 -2.056
C 1.552 1.283 -1.261
C -1.651 -1.435 1.428

Bonds of each atom but hydrogen, with their lengths:
C2: H1 1.083, C16 1.485, C26 1.337
C3: C8 1.397, C11 1.398, C26 1.467
C4: C5 1.385, C8 1.391, H15 1.080
C5: C4 1.385, H17 1.081, C22 1.400
C6: C10 1.354, H19 1.075, C24 1.429
C8: C3 1.397, C4 1.391, H18 1.082
C10: C6 1.354, H12 1.075, O13 1.358
C11: C3 1.398, C22 1.393, H23 1.080
O13: C10 1.358, C25 1.363
C16: C2 1.485, H7 1.086, H9 1.085, Cl20 1.799
Cl20: C16 1.799
C22: C5 1.400, C11 1.393, C25 1.457
C24: C6 1.429, H21 1.075, C25 1.363
C25: O13 1.363, C22 1.457, C24 1.363
C26: C2 1.337, C3 1.467, H14 1.086

Double bond: C2=C26
Aromatic bonds: C3:C8, C3:C11, C4:C5, C4:C8, C5:C22, C6:C10, C6:C24, C10:O13, C11:C22, O13:C25, C24:C25

SMILES: ClC/C=C/c1cccc(-c2ccco2)c1

Atoms in the order of the SMILES: Cl20, C16, C2, C26, C3, C8, C4, C5, C22, C25, C24, C6, C10, O13, C11